# Enthalpies of homolysis, calculated (gas phase, 298.15 K, some bonds left out, ±2 kJ/mol)

## N#CC(O)CC(F)F

bond: radicals formed | enthalpy of homolysis (kJ/mol)
- C-C: [C]#N + O[CH]CC(F)F | 466.0
- C-O: N#C[CH]CC(F)F + [OH] | 356.8
- C-C: N#C[CH]O + [CH2]C(F)F | 332.7
- C-C: [CH2]C(O)C#N + F[CH]F | 403.4
- C-F: N#CC(O)C[CH]F + [F] | 505.3
- C-H: N#C[C](O)CC(F)F + [H] | 362.0
- O-H: N#CC([O])CC(F)F + [H] | 456.3
- C-H: N#CC(O)[CH]C(F)F + [H] | 434.5
- C-H: N#CC(O)C[C](F)F + [H] | 429.9

## CSCc1cccc(-c2ccc(N)cc2)c1

- C-S: [CH3] + Nc1ccc(-c2cccc(C[S])c2)cc1 | 314.0
- C-S: C[S] + [CH2]c1cccc(-c2ccc(N)cc2)c1 | 259.0
- C-C: [CH2]SC + Nc1ccc(-c2c[c]ccc2)cc1 | 401.7
- C-C: CSCc1c[c]ccc1 + Nc1cc[c]cc1 | 499.1
- C-N: CSCc1cccc(-c2cc[c]cc2)c1 + [NH2] | 437.0
- C-H: [CH2]SCc1cccc(-c2ccc(N)cc2)c1 + [H] | 394.0
- C-H: CS[CH]c1cccc(-c2ccc(N)cc2)c1 + [H] | 351.7
- C-H: CSCc1[c]ccc(-c2ccc(N)cc2)c1 + [H] | 473.0
- C-H: CSCc1c[c]cc(-c2ccc(N)cc2)c1 + [H] | 470.6
- C-H: CSCc1cc[c]c(-c2ccc(N)cc2)c1 + [H] | 471.3
- C-H: CSCc1cccc(-c2[c]cc(N)cc2)c1 + [H] | 469.7
- C-H: CSCc1cccc(-c2c[c]c(N)cc2)c1 + [H] | 473.3
- N-H: CSCc1cccc(-c2ccc([NH])cc2)c1 + [H] | 375.9
- C-H: CSCc1[c]c(-c2ccc(N)cc2)ccc1 + [H] | 470.6

## CP(CC(C)(C)C)c1cccc(F)c1Cl

- C-P: [CH3] + CC(C)(C)C[P]c1cccc(F)c1Cl | 303.1
- C-P: C[P]c1cccc(F)c1Cl + [CH2]C(C)(C)C | 293.3
- C-C: [CH2]P(C)c1cccc(F)c1Cl + C[C](C)C | 341.1
- C-C: C[C](C)CP(C)c1cccc(F)c1Cl + [CH3] | 353.5
- C-P: C[P]CC(C)(C)C + Fc1ccc[c]c1Cl | 364.2
- C-F: CP(CC(C)(C)C)c1ccc[c]c1Cl + [F] | 524.2
- C-Cl: CP(CC(C)(C)C)c1[c]c(F)ccc1 + [Cl] | 398.1
- C-H: [CH2]P(CC(C)(C)C)c1cccc(F)c1Cl + [H] | 406.7
- C-H: CP([CH]C(C)(C)C)c1cccc(F)c1Cl + [H] | 400.5
- C-H: [CH2]C(C)(C)CP(C)c1cccc(F)c1Cl + [H] | 429.7
- C-H: CP(CC(C)(C)C)c1[c]ccc(F)c1Cl + [H] | 467.8
- C-H: CP(CC(C)(C)C)c1c[c]cc(F)c1Cl + [H] | 472.9
- C-H: CP(CC(C)(C)C)c1cc[c]c(F)c1Cl + [H] | 482.7

## CC(C)c1nccc(CN)n1

- C-C: [CH3] + C[CH]c1nccc(CN)n1 | 325.9
- C-C: C[CH]C + NCc1ccn[c]n1 | 418.3
- C-C: CC(C)c1n[c]ccn1 + [CH2]N | 383.1
- C-N: [CH2]c1ccnc(C(C)C)n1 + [NH2] | 316.7
- C-H: [CH2]C(C)c1nccc(CN)n1 + [H] | 428.2
- C-H: C[C](C)c1nccc(CN)n1 + [H] | 359.5
- C-H: CC(C)c1n[c]cc(CN)n1 + [H] | 443.0
- C-H: CC(C)c1nc[c]c(CN)n1 + [H] | 477.7
- C-H: CC(C)c1nccc([CH]N)n1 + [H] | 315.5
- N-H: CC(C)c1nccc(C[NH])n1 + [H] | 416.5

## C=Cc1ccnc(CN)c1

- C-C: [CH]=C + NCc1c[c]ccn1 | 482.5
- C-C: C=Cc1c[c]ncc1 + [CH2]N | 386.8
- C-N: [CH2]c1cc(C=C)ccn1 + [NH2] | 313.5
- C-H: [CH]=Cc1ccnc(CN)c1 + [H] | 464.7
- C-H: C=[C]c1ccnc(CN)c1 + [H] | 433.4
- C-H: C=Cc1[c]cnc(CN)c1 + [H] | 473.5
- C-H: C=Cc1c[c]nc(CN)c1 + [H] | 448.5
- C-H: C=Cc1ccnc([CH]N)c1 + [H] | 322.2
- N-H: C=Cc1ccnc(C[NH])c1 + [H] | 418.4
- C-H: C=Cc1[c]c(CN)ncc1 + [H] | 470.0

## O=[N+]([O-])c1ccc(CC=C=CF)cc1

- C-C: O=[N+]([O-])c1cc[c]cc1 + [CH2]C=C=CF | 377.4
- C-C: [CH2]c1ccc([N+](=O)[O-])cc1 + [CH]=C=CF | 277.0
- C-F: [CH]=C=CCc1ccc([N+](=O)[O-])cc1 + [F] | 410.8
- C-H: O=[N+]([O-])c1[c]cc(CC=C=CF)cc1 + [H] | 483.7
- C-H: O=[N+]([O-])c1c[c]c(CC=C=CF)cc1 + [H] | 476.1
- C-H: O=[N+]([O-])c1ccc([CH]C=C=CF)cc1 + [H] | 331.7
- C-H: O=[N+]([O-])c1ccc(C[C]=C=CF)cc1 + [H] | 367.6
- C-H: O=[N+]([O-])c1ccc(CC=C=[C]F)cc1 + [H] | 434.9